Calculated forces (meV/Å, ±9) and positions (Å), distorted molecules. Atoms in the order of the SMILES, hydrogens last

**C=C/C=C\S[C@H](C=C)CC(=O)O**

Energy above the relaxed shape: 1482 meV

atom Fx Fy Fz x y z
C1 1625 725 855 2.017 3.422 -1.815
C2 240 2425 -4161 1.759 2.317 -1.047
C3 -1757 -4600 4352 1.299 1.161 -1.683
C4 1342 2844 -2916 0.888 -0.014 -0.947
S5 613 -50 1101 1.267 -0.245 0.687
C6 -4489 745 -4530 0.008 -1.411 1.182
C7 1632 155 715 0.013 -2.688 0.375
C8 -828 3247 701 -0.852 -3.194 -0.499
C9 1532 -252 3486 -1.473 -0.727 0.913
C10 -558 -547 -2240 -1.629 0.347 2.012
O11 330 -35 760 -1.124 0.389 3.087
O12 -99 434 467 -2.500 1.263 1.543
H13 -957 -1069 -224 2.512 4.341 -1.387
H14 -434 -328 369 2.064 3.418 -2.907
H15 232 -13 2942 1.838 2.381 -0.040
H16 -121 424 -2423 1.114 1.033 -2.682
H17 -200 -273 214 0.554 -0.838 -1.559
H18 390 -233 2398 0.075 -1.622 2.183
H19 87 -976 -245 0.969 -3.140 0.584
H20 202 -691 347 -1.695 -2.559 -0.819
H21 465 -2082 -1049 -0.675 -4.048 -1.032
H22 500 260 -880 -1.702 -0.289 -0.028
H23 362 -282 -52 -2.296 -1.417 1.137
H24 -106 168 15 -2.616 1.905 2.253

**C#C[C@H]1COO1**

Energy above the relaxed shape: 1395 meV

atom Fx Fy Fz x y z
C1 6607 -11941 -4749 1.167 -2.019 -0.227
C2 -4907 9407 3610 0.732 -1.071 0.196
C3 679 -1452 -935 0.059 0.194 0.611
C4 -2674 -2660 615 -0.498 1.112 -0.496
O5 644 -881 135 -1.731 1.236 0.329
O6 1659 2104 -743 -1.348 -0.110 1.062
H7 -2364 3344 1142 1.805 -3.008 -0.581
H8 -1752 -121 -301 0.809 0.686 1.310
H9 1412 2656 27 -0.089 2.027 -0.665
H10 694 -457 1200 -0.813 0.724 -1.505

**CN(Cc1ccc(F)cc1)C(=O)CF**

Energy above the relaxed shape: 256 meV

atom Fx Fy Fz x y z
C1 -43 -31 -21 -0.539 -0.788 -1.961
N2 45 34 -4 0.512 -0.989 -0.982
C3 19 34 0 0.076 -1.340 0.364
C4 -15 -5 0 -0.478 -0.159 1.118
C5 14 -6 -15 -1.833 -0.072 1.423
C6 -17 -8 5 -2.347 1.028 2.105
C7 17 -1 2 -1.476 2.035 2.471
F8 4 -7 -8 -1.957 3.101 3.130
C9 -48 11 16 -0.121 1.983 2.186
C10 27 -17 -12 0.373 0.878 1.507
C11 -273 -285 -128 1.826 -0.755 -1.191
O12 53 53 -146 2.656 -0.732 -0.290
C13 -898 -1346 -1292 2.296 -0.493 -2.612
F14 1312 2046 2107 1.680 -1.454 -3.622
H15 26 22 5 -0.961 -1.742 -2.280
H16 2 6 19 -1.327 -0.186 -1.509
H17 27 -15 -25 -0.168 -0.267 -2.834
H18 3 -2 -11 -0.685 -2.116 0.276
H19 0 -12 12 0.940 -1.750 0.881
H20 3 9 9 -2.500 -0.873 1.129
H21 6 7 -2 -3.395 1.107 2.350
H22 14 12 2 0.522 2.792 2.500
H23 -5 3 3 1.428 0.807 1.277
H24 -150 -242 -257 2.049 0.526 -2.915
H25 -120 -259 -259 3.372 -0.627 -2.617

**NC[C@H](O)CBr**

Energy above the relaxed shape: 232 meV

atom Fx Fy Fz x y z
N1 -746 -1889 677 -1.356 -0.930 0.120
C2 2720 1455 -1114 -0.880 0.287 0.667
C3 534 -1573 601 0.269 0.786 -0.293
O4 196 843 -21 -0.169 0.823 -1.620
C5 -788 1142 589 1.508 -0.179 -0.305
Br6 -109 -102 -208 2.394 -0.201 1.446
H7 350 -98 -252 -2.322 -1.076 0.416
H8 -427 482 -461 -0.829 -1.716 0.531
H9 -158 -426 477 -0.445 0.299 1.657
H10 -1072 722 -4 -1.608 1.048 0.612
H11 104 677 129 0.609 1.755 0.004
H12 -684 -800 -279 -0.756 0.081 -1.675
H13 10 -94 -66 2.243 0.195 -1.006
H14 70 -339 -71 1.197 -1.182 -0.539

**C#CC[C@H](N)C[S@@](C)=O**

Energy above the relaxed shape: 3698 meV

atom Fx Fy Fz x y z
C1 681 2526 -1642 0.081 2.112 -2.701
C2 -927 -3853 1652 -0.414 1.039 -2.525
C3 9784 8433 5100 -0.888 -0.403 -1.974
C4 -2905 459 -2277 0.115 -0.795 -0.757
N5 -1423 3499 2370 -0.358 -2.132 -0.516
C6 6660 3193 -2570 -0.144 0.082 0.419
S7 529 -2040 -486 1.164 -0.129 1.681
C8 3156 2756 -1737 0.415 0.869 2.960
O9 -217 2153 -98 1.134 -1.629 2.039
H10 -67 -673 866 0.353 3.016 -3.249
H11 -9240 1018 3015 -1.723 -0.159 -1.693
H12 1309 -6896 -8083 -0.688 -0.922 -2.687
H13 538 -369 -146 1.123 -0.622 -1.104
H14 1317 -3131 -3490 -0.124 -2.725 -1.187
H15 905 -1404 2295 0.018 -2.385 0.332
H16 25 -1398 230 -0.058 1.184 0.116
H17 -6525 -1250 3156 -0.976 -0.014 0.859
H18 -607 -1829 653 0.429 1.955 2.556
H19 893 -87 448 1.036 0.865 3.826
H20 -3885 -1106 742 -0.433 0.429 3.246

**Nc1ccc(C(=C=O)CCF)cc1**

Energy above the relaxed shape: 1383 meV

atom Fx Fy Fz x y z
N1 150 -1446 -1236 -0.663 3.908 -0.934
C2 -607 3958 420 -0.246 2.500 -0.811
C3 2703 -3932 900 -1.168 1.532 -0.960
C4 -1326 704 263 -0.749 0.162 -0.672
C5 -2733 -467 -1906 0.539 -0.104 -0.112
C6 -2508 -261 268 0.947 -1.504 0.138
C7 -1286 -31 -318 2.180 -1.761 0.430
O8 2939 -633 612 3.260 -2.048 0.632
C9 -588 3330 -1098 -0.121 -2.686 0.262
C10 711 -1908 -105 -1.008 -2.461 1.503
F11 143 367 314 -1.968 -3.498 1.423
C12 3876 -4099 3119 1.354 1.017 -0.019
C13 -844 1716 -1077 1.009 2.250 -0.288
H14 -1701 -577 -138 0.181 4.480 -1.186
H15 2006 654 1070 -1.487 3.920 -1.613
H16 -2369 387 -815 -2.108 1.730 -1.302
H17 1551 822 208 -1.581 -0.605 -0.803
H18 984 -366 1589 -0.766 -2.625 -0.697
H19 547 -948 -89 0.348 -3.628 0.346
H20 -948 727 -1149 -0.398 -2.667 2.445
H21 301 273 285 -1.573 -1.540 1.477
H22 -1567 611 -1295 2.360 0.809 0.538
H23 566 1121 176 1.720 3.007 -0.136